Calculated positions (Å), a relaxed molecule. Atoms in the order of the SMILES, hydrogens last

atom  x (Å)   y (Å)   z (Å)
C1    1.400   3.720   0.000
C2    0.816   2.599   -0.443
C3    0.708   1.412   0.385
C4    0.176   0.215   0.046
C5    0.310   -0.892  1.035
O6    0.439   -2.041  0.639
C7    0.269   -0.603  2.494
C8    -0.276  -1.710  3.371
C9    1.182   -1.431  3.377
Si10  -0.606  -0.340  -1.590
C11   -1.240  1.101   -2.606
C12   -2.079  -1.408  -1.172
C13   0.647   -1.284  -2.597
H14   1.813   3.774   0.999
H15   1.476   4.601   -0.620
H16   0.413   2.568   -1.444
H17   1.149   1.525   1.374
H18   0.060   0.409   2.800
H19   -0.606  -2.593  2.845
H20   -0.864  -1.407  4.223
H21   1.819   -2.128  2.855
H22   1.612   -0.935  4.233
H23   -1.919  0.705   -3.365
H24   -1.801  1.819   -2.008
H25   -0.447  1.633   -3.132
H26   -2.800  -0.862  -0.561
H27   -2.587  -1.713  -2.090
H28   -1.778  -2.304  -0.633
H29   1.501   -0.652  -2.848
H30   0.204   -1.636  -3.529
H31   1.010   -2.144  -2.036

Bonds of each atom but hydrogen, with their lengths:
C1: C2 1.339, H14 1.082, H15 1.080
C2: C1 1.339, C3 1.451, H16 1.080
C3: C2 1.451, C4 1.353, H17 1.089
C4: C3 1.353, C5 1.490, Si10 1.896
C5: C4 1.490, O6 1.222, C7 1.488
O6: C5 1.222
C7: C5 1.488, C8 1.514, C9 1.516, H18 1.078
C8: C7 1.514, C9 1.484, H19 1.079, H20 1.079
C9: C7 1.516, C8 1.484, H21 1.079, H22 1.079
Si10: C4 1.896, C11 1.874, C12 1.867, C13 1.864
C11: Si10 1.874, H23 1.093, H24 1.090, H25 1.090
C12: Si10 1.867, H26 1.091, H27 1.093, H28 1.088
C13: Si10 1.864, H29 1.092, H30 1.090, H31 1.089

Double bonds: C1=C2, C3=C4, C5=O6

SMILES: C=C/C=C(/C(=O)C1CC1)[Si](C)(C)C